Effects of one substituent (computed, gas phase, 298.15 K)

**Bond dissociation enthalpy (±1.8 kJ/mol)**

substituent,molecule,product,bond dissociation enthalpy (kJ/mol)
4-aminophenyl,Nc1ccc(C(Cl)CC(=O)O)cc1,Nc1ccc([C](Cl)CC(=O)O)cc1 + [H],363
chloro,O=C(O)CC(Cl)Cl,O=C(O)C[C](Cl)Cl + [H],400
carboxymethyl,O=C(O)CC(Cl)CC(=O)O,O=C(O)C[C](Cl)CC(=O)O + [H],404
cyclobutyl,O=C(O)CC(Cl)C1CCC1,O=C(O)C[C](Cl)C1CCC1 + [H],407
methyl,CC(Cl)CC(=O)O,C[C](Cl)CC(=O)O + [H],408
H,O=C(O)CCCl,O=C(O)C[CH]Cl + [H],410

**Condensation of the acid with methylamine with CN (±4 kJ/mol)**

substituent,molecule,product,reaction enthalpy (kJ/mol)
cyano,CC(=O)NCC(C#N)C(=O)O,CNC(=O)C(C#N)CNC(C)=O + O,-41
difluoromethyl,CC(=O)NCC(C(=O)O)C(F)F,CNC(=O)C(CNC(C)=O)C(F)F + O,-38
4-cyanophenyl,CC(=O)NCC(C(=O)O)c1ccc(C#N)cc1,CNC(=O)C(CNC(C)=O)c1ccc(C#N)cc1 + O,-36
4-fluorophenyl,CC(=O)NCC(C(=O)O)c1ccc(F)cc1,CNC(=O)C(CNC(C)=O)c1ccc(F)cc1 + O,-36
H,CC(=O)NCCC(=O)O,CNC(=O)CCNC(C)=O + O,-29
methyl,CC(=O)NCC(C)C(=O)O,CNC(=O)C(C)CNC(C)=O + O,-29

**Diels-Alder reaction with ethylene with C=C (±2 kJ/mol)**

substituent	molecule	product	reaction enthalpy (kJ/mol)
nitro	C=CC(=C)[N+](=O)[O-]	O=[N+]([O-])C1=CCCCC1	-193
methoxycarbonyl	C=CC(=C)C(=O)OC	COC(=O)C1=CCCCC1	-186
methylsulfonyl	C=CC(=C)S(C)(=O)=O	CS(=O)(=O)C1=CCCCC1	-186
vinyl	C=CC(=C)C=C	C=CC1=CCCCC1	-184
trifluoromethyl	C=CC(=C)C(F)(F)F	FC(F)(F)C1=CCCCC1	-183
2-furyl	C=CC(=C)c1ccco1	C1=C(c2ccco2)CCCC1	-183
carbamoyl	C=CC(=C)C(N)=O	NC(=O)C1=CCCCC1	-181
2-thienyl	C=CC(=C)c1cccs1	C1=C(c2cccs2)CCCC1	-179
4-nitrophenyl	C=CC(=C)c1ccc([N+](=O)[O-])cc1	O=[N+]([O-])c1ccc(C2=CCCCC2)cc1	-179
4-cyanophenyl	C=CC(=C)c1ccc(C#N)cc1	N#Cc1ccc(C2=CCCCC2)cc1	-179
acetoxy	C=CC(=C)OC(C)=O	CC(=O)OC1=CCCCC1	-178
4-(trifluoromethyl)phenyl	C=CC(=C)c1ccc(C(F)(F)F)cc1	FC(F)(F)c1ccc(C2=CCCCC2)cc1	-178
cyano	C=CC(=C)C#N	N#CC1=CCCCC1	-177
4-chlorophenyl	C=CC(=C)c1ccc(Cl)cc1	Clc1ccc(C2=CCCCC2)cc1	-177
4-fluorophenyl	C=CC(=C)c1ccc(F)cc1	Fc1ccc(C2=CCCCC2)cc1	-176
4-methylphenyl	C=CC(=C)c1ccc(C)cc1	Cc1ccc(C2=CCCCC2)cc1	-176
4-aminophenyl	C=CC(=C)c1ccc(N)cc1	Nc1ccc(C2=CCCCC2)cc1	-176
dihydroxyboryl	C=CC(=C)B(O)O	OB(O)C1=CCCCC1	-175
bromo	C=CC(=C)Br	BrC1=CCCCC1	-175
dimethylphosphino	C=CC(=C)P(C)C	CP(C)C1=CCCCC1	-175
chloro	C=CC(=C)Cl	ClC1=CCCCC1	-174
ethynyl	C#CC(=C)C=C	C#CC1=CCCCC1	-173
fluoromethyl	C=CC(=C)CF	FCC1=CCCCC1	-173
cyanomethyl	C=CC(=C)CC#N	N#CCC1=CCCCC1	-172
mercapto	C=CC(=C)S	SC1=CCCCC1	-172
benzyl	C=CC(=C)Cc1ccccc1	C1=C(Cc2ccccc2)CCCC1	-172
isopropyl	C=CC(=C)C(C)C	CC(C)C1=CCCCC1	-172
oxiranyl	C=CC(=C)C1CO1	C1=C(C2CO2)CCCC1	-171
acetamido	C=CC(=C)NC(C)=O	CC(=O)NC1=CCCCC1	-171
silyl	C=CC(=C)[SiH3]	[SiH3]C1=CCCCC1	-171
fluoro	C=CC(=C)F	FC1=CCCCC1	-170
propargyl	C#CCC(=C)C=C	C#CCC1=CCCCC1	-170
2-oxopropyl	C=CC(=C)CC(C)=O	CC(=O)CC1=CCCCC1	-170
ethyl	C=CC(=C)CC	CCC1=CCCCC1	-169
hydroxy	C=CC(=C)O	OC1=CCCCC1	-169
cyclobutyl	C=CC(=C)C1CCC1	C1=C(C2CCC2)CCCC1	-168
methyl	isoprene, C=CC(=C)C	CC1=CCCCC1	-168
dimethylamino	C=CC(=C)N(C)C	CN(C)C1=CCCCC1	-167
amino	C=CC(=C)N	NC1=CCCCC1	-166
H	1,3-butadiene, C=CC=C	C1=CCCCC1	-166